# Computed isomers (gas phase, 298.15 K)

## C11H10OS (±2 kJ/mol)

isomer: ΔH relative to the lowest isomer listed (kJ/mol)
- Oc1cccc(Cc2ccsc2)c1: 0
- COc1c(S)ccc2ccccc12: 8
- COc1ccc(-c2ccccc2)s1: 55

## C7H15NO2 (±1.9 kJ/mol)

- COCNC(=O)CC(C)C: 0
- COC(=O)[C@@H](C)CN(C)C: 30
- C=CC[C@@](O)(CCN)OC: 93

## C14H28N2OS (±1.2 kJ/mol)

- CC(C)[C@@H]1CCC[C@@H](NC[C@H]2C[C@@H](O)CCN2)S1: 0
- CC(C)[C@@H]1CCC[C@@H](NC[C@H]2C[C@H](O)CCN2)S1: 2
- CC(C)[C@@H]1CCC[C@@H](NC[C@@H]2C[C@@H](O)CCN2)S1: 14
- CC(C)[C@@H]1CCC[C@H](NC[C@@H]2C[C@@H](O)CCN2)S1: 18

## C12H15NO2 (±3 kJ/mol)

- CC(=O)NCCc1cccc(C(C)=O)c1: 0
- CC(=O)CCc1cccc(NC(C)=O)c1: 3
- CCc1cccc(NC(=O)CC(C)=O)c1: 4
- CC(=O)Cc1cccc(CNC(C)=O)c1: 11
- CC(C)c1cccc(NC(=O)CC=O)c1: 32
- CN(C)/C=C/c1cccc(CC(=O)O)c1: 81
- CN(C)c1cccc(/C=C/CC(=O)O)c1: 94
- O=C(CCO)Nc1cccc(C2CC2)c1: 107
- COCc1cccc(/C=C\NC(C)=O)c1: 109
- COC(=O)c1cccc(/C=C/N(C)C)c1: 115
- COCC(=O)Nc1cccc(C2CC2)c1: 153
- CC(C)(C)/C=C/c1cccc([N+](=O)[O-])c1: 338

## C8H12O2S (±2 kJ/mol)

- CS[C@@H]1C=CCC[C@H]1C(=O)O: 0
- CSC1=CCC[C@@H]1CC(=O)O: 0
- CS[C@@H]1CCC=C[C@H]1C(=O)O: 5
- CSC1=CCC[C@@H]1OC(C)=O: 31
- COC(=O)[C@@H]1CCC=C[C@@H]1S: 33
- CC(=O)C1=CCC[C@@H]1[S@@](C)=O: 119
- C=CC1=CCC[C@@H]1S(C)(=O)=O: 130
- CS/C(=C/OC(C)=O)C1CC1: 138
- C=C[C@@H]1CCC=C1S(C)(=O)=O: 156
- C=C/C=C(\C1CC1)S(C)(=O)=O: 236
- CC(=O)C[C@@H]1C=C([S@](C)=O)C1: 243
- C[S@@](=O)C1=CCC[C@@H]1[C@H]1CO1: 259

## C13H14S (±3 kJ/mol)

- CCc1cccc2ccc(SC)cc12: 0
- CCc1ccc2c(SC)cccc2c1: 3
- CC(C)c1cccc(-c2cccs2)c1: 24
- CS[C@H]1C=C[C@H](c2ccccc2)C=C1: 116
- C(=C/C=C/C1CC1)/C=C/c1cccs1: 261